Distorted molecules: calculated positions (Å) and forces (kJ/mol/Å, ±0.9); atoms in the order of the SMILES, hydrogens last

**CC#C[C@H]1CC[C@H](Br)C1**

Energy above the relaxed shape: 922.4 kJ/mol

Positions:
C1 0.410 -2.507 3.148
C2 0.314 -1.485 1.923
C3 0.601 -0.666 0.972
C4 0.809 0.140 -0.391
C5 0.041 -0.479 -1.466
C6 -0.896 0.700 -1.891
C7 -0.103 2.044 -1.502
Br8 1.287 2.581 -2.546
C9 0.176 1.561 0.093
H10 1.299 -2.525 3.460
H11 -0.100 -3.196 2.986
H12 -0.133 -1.599 3.890
H13 1.572 0.312 -0.388
H14 -0.797 -1.307 -1.091
H15 0.614 -0.705 -2.318
H16 -1.306 0.706 -3.068
H17 -2.007 0.557 -1.507
H18 -1.073 2.829 -1.468
H19 0.977 2.105 0.456
H20 -0.850 1.382 0.614

Forces:
C1 -99.5 1696.6 -8.2
C2 219.7 144.9 -286.7
C3 -51.5 -319.6 197.1
C4 -2595.5 -543.3 734.2
C5 -454.8 -29.0 -13.9
C6 -199.9 41.2 -347.3
C7 -726.7 -40.1 373.2
Br8 119.7 23.1 -73.2
C9 -183.8 -191.8 -493.3
H10 664.0 -85.1 204.5
H11 -756.2 -1077.6 -197.4
H12 107.9 -322.4 -113.9
H13 2577.0 496.1 -132.9
H14 292.5 153.6 -103.0
H15 70.1 -102.1 -77.9
H16 181.5 -11.1 241.4
H17 238.8 90.2 40.5
H18 295.8 -128.1 -29.7
H19 85.4 120.9 156.6
H20 215.5 83.5 -70.0

**C=C(/C=C/c1ccc(C(F)(F)F)cc1)B(O)O**

Energy above the relaxed shape: 56.1 kJ/mol

Positions:
C1 1.725 3.346 -1.892
C2 0.611 2.723 -1.612
C3 0.717 1.456 -0.825
C4 -0.302 0.641 -0.418
C5 -0.203 -0.564 0.340
C6 -1.388 -1.218 0.693
C7 -1.360 -2.388 1.448
C8 -0.075 -2.914 1.819
C9 -0.079 -4.195 2.610
F10 0.668 -4.046 3.751
F11 0.564 -5.196 1.884
F12 -1.259 -4.666 2.951
C13 1.056 -2.292 1.441
C14 1.025 -1.146 0.707
B15 -0.732 3.248 -2.082
O16 -1.869 3.136 -1.268
O17 -0.846 4.009 -3.210
H18 2.764 3.007 -1.560
H19 1.760 4.283 -2.446
H20 1.735 1.159 -0.573
H21 -1.288 1.064 -0.647
H22 -2.319 -0.760 0.483
H23 -2.268 -2.861 1.772
H24 1.998 -2.738 1.762
H25 1.957 -0.630 0.431
H26 -2.591 3.603 -1.729
H27 -0.050 4.007 -3.757

Forces:
C1 346.2 117.7 -29.5
C2 -63.6 -292.4 145.8
C3 -20.9 -42.7 18.2
C4 20.8 261.4 -111.8
C5 28.4 -98.4 16.9
C6 60.0 -60.1 88.5
C7 166.0 10.3 1.2
C8 -420.6 -81.0 27.2
C9 227.5 -54.9 -19.0
F10 -67.7 -23.6 -73.8
F11 -72.8 94.3 79.3
F12 -10.0 18.4 -2.3
C13 212.2 -53.5 40.9
C14 11.7 151.4 -71.7
B15 -178.9 112.6 56.4
O16 55.8 36.6 -143.8
O17 8.1 -19.8 -34.7
H18 -160.2 25.1 -33.8
H19 -16.1 -13.9 4.8
H20 -1.5 13.3 -11.8
H21 11.8 -64.9 19.2
H22 -70.3 30.0 -37.3
H23 -8.4 -13.3 1.2
H24 -9.2 24.7 -20.5
H25 -48.4 -42.8 16.9
H26 35.3 -34.2 43.7
H27 -35.1 -0.3 29.9

**C=CCN(C)N=O**

Energy above the relaxed shape: 43.9 kJ/mol

Positions:
C1 -1.143 -1.192 -1.762
C2 -0.440 -0.114 -1.419
C3 -0.720 0.696 -0.192
N4 0.351 0.598 0.697
C5 0.891 -0.477 1.384
N6 1.007 1.880 0.909
O7 1.958 1.836 1.680
H8 -0.922 -1.750 -2.658
H9 -1.967 -1.537 -1.150
H10 0.387 0.220 -2.035
H11 -1.597 0.303 0.326
H12 -0.906 1.740 -0.446
H13 0.292 -1.315 1.043
H14 1.939 -0.644 1.141
H15 0.810 -0.359 2.463

Forces:
C1 1.2 -1.2 -1.2
C2 -29.8 -2.5 -32.5
C3 -122.9 -105.9 -64.8
N4 285.8 531.5 101.7
C5 -22.6 -173.6 23.5
N6 -18.0 -178.0 29.4
O7 -108.0 -26.9 -80.2
H8 2.6 -3.8 -0.1
H9 -1.0 2.0 -2.0
H10 0.8 -0.2 3.1
H11 -36.1 2.8 -27.8
H12 25.7 0.7 22.2
H13 20.7 -51.9 29.0
H14 4.7 4.0 -6.2
H15 -3.1 3.1 5.8

**CC(=O)CC[N+](C)(C)[O-]**

Energy above the relaxed shape: 811.6 kJ/mol

Positions:
C1 1.142 2.042 1.759
C2 1.485 1.574 0.512
O3 2.393 1.547 -0.330
C4 0.104 1.477 -0.248
C5 0.163 0.039 -1.287
N6 -0.430 -1.081 -0.305
C7 -1.829 -1.236 -0.207
C8 0.139 -2.170 -1.161
O9 0.336 -1.011 0.878
H10 0.615 1.302 2.485
H11 0.634 2.961 1.938
H12 2.061 2.070 2.102
H13 0.068 2.509 -1.015
H14 -0.859 1.514 0.282
H15 -0.668 0.154 -1.826
H16 1.110 0.012 -1.462
H17 -1.936 -2.047 0.641
H18 -2.317 -1.299 -0.939
H19 -2.174 -0.436 0.358
H20 -0.063 -2.452 -1.994
H21 0.095 -3.154 -0.275
H22 1.302 -2.000 -0.905

Forces:
C1 -127.3 -140.1 501.3
C2 -464.4 -43.5 -851.2
O3 53.4 -9.7 324.5
C4 -2.0 -6.1 -424.5
C5 -626.0 390.6 782.4
N6 555.3 51.5 -308.1
C7 545.0 -49.6 1323.1
C8 651.0 -135.3 1546.5
O9 -174.1 -27.9 -74.8
H10 64.9 69.6 -186.1
H11 -26.8 73.2 -90.0
H12 444.8 118.6 340.6
H13 23.4 -285.5 190.6
H14 56.3 -26.7 20.9
H15 -201.7 60.5 -360.9
H16 517.0 -104.0 -165.7
H17 0.0 83.8 -216.6
H18 -623.5 -156.8 -1055.5
H19 -69.8 187.7 81.2
H20 -313.6 -230.3 -964.1
H21 -36.6 219.0 -279.6
H22 -245.3 -39.1 -134.0